Computed positions (Å), relaxed molecules. Atoms in the order of the SMILES, hydrogens last

S1: at (-1.806, -2.337, -2.247)
C2: at (-1.040, -1.220, -1.287)
N3: at (0.147, -0.676, -1.678)
C4: at (1.006, 0.162, -0.933)
C5: at (1.495, 1.328, -1.518)
C6: at (2.375, 2.147, -0.823)
C7: at (2.746, 1.805, 0.471)
Cl8: at (3.824, 2.832, 1.348)
C9: at (2.266, 0.647, 1.068)
C10: at (1.409, -0.184, 0.358)
N11: at (-1.533, -0.742, -0.116)
C12: at (-2.612, -1.335, 0.577)
C13: at (-3.072, -0.749, 1.826)
O14: at (-2.293, -1.958, 1.818)
H15: at (0.412, -0.932, -2.615)
H16: at (1.183, 1.593, -2.518)
H17: at (2.761, 3.050, -1.272)
H18: at (2.582, 0.386, 2.068)
H19: at (1.066, -1.109, 0.800)
H20: at (-0.981, -0.070, 0.392)
H21: at (-3.269, -1.892, -0.073)
H22: at (-4.104, -0.864, 2.129)
H23: at (-2.558, 0.119, 2.221)

Bonds of each atom but hydrogen, with their lengths:
S1: C2 1.660
C2: S1 1.660, N3 1.363, N11 1.357
N3: C2 1.363, C4 1.412, H15 1.007
C4: N3 1.412, C5 1.393, C10 1.396
C5: C4 1.393, C6 1.389, H16 1.081
C6: C5 1.389, C7 1.389, H17 1.080
C7: C6 1.389, Cl8 1.728, C9 1.388
Cl8: C7 1.728
C9: C7 1.388, C10 1.389, H18 1.081
C10: C4 1.396, C9 1.389, H19 1.081
N11: C2 1.357, C12 1.413, H20 1.007
C12: N11 1.413, C13 1.454, O14 1.425, H21 1.079
C13: C12 1.454, O14 1.438, H22 1.082, H23 1.083
O14: C12 1.425, C13 1.438

Double bond: S1=C2
Aromatic bonds: C4:C5, C4:C10, C5:C6, C6:C7, C7:C9, C9:C10

SMILES: S=C(Nc1ccc(Cl)cc1)N[C@@H]1CO1

---

C1: at (-2.626, 1.761, -2.193)
C2: at (-2.082, 0.544, -2.087)
C3: at (-2.339, -0.557, -3.067)
C4: at (-1.174, 0.204, -0.955)
O5: at (-0.727, -0.924, -0.859)
C6: at (-0.821, 1.262, 0.074)
C7: at (0.136, 0.705, 1.107)
C8: at (1.475, 0.375, 0.494)
O9: at (1.868, 0.891, -0.528)
C10: at (2.330, -0.662, 1.190)
O11: at (2.001, -0.728, 2.555)
C12: at (2.716, -1.754, 3.206)
H13: at (-2.425, 2.543, -1.476)
H14: at (-3.290, 2.001, -3.012)
H15: at (-3.033, -0.230, -3.838)
H16: at (-1.408, -0.875, -3.534)
H17: at (-2.749, -1.432, -2.562)
H18: at (-0.375, 2.112, -0.442)
H19: at (-1.738, 1.613, 0.549)
H20: at (0.317, 1.431, 1.904)
H21: at (-0.263, -0.186, 1.588)
H22: at (3.383, -0.408, 1.037)
H23: at (2.131, -1.620, 0.692)
H24: at (3.795, -1.584, 3.145)
H25: at (2.488, -2.729, 2.765)
H26: at (2.412, -1.750, 4.248)

Bonds of each atom but hydrogen, with their lengths:
C1: C2 1.337, H13 1.080, H14 1.081
C2: C1 1.337, C3 1.496, C4 1.490
C3: C2 1.496, H15 1.088, H16 1.089, H17 1.090
C4: C2 1.490, O5 1.217, C6 1.518
O5: C4 1.217
C6: C4 1.518, C7 1.514, H18 1.090, H19 1.091
C7: C6 1.514, C8 1.509, H20 1.093, H21 1.088
C8: C7 1.509, O9 1.210, C10 1.514
O9: C8 1.210
C10: C8 1.514, O11 1.406, H22 1.094, H23 1.098
O11: C10 1.406, C12 1.410
C12: O11 1.410, H24 1.094, H25 1.094, H26 1.085

Double bonds: C1=C2, C4=O5, C8=O9

SMILES: C=C(C)C(=O)CCC(=O)COC